Computed conformers of CC[C@@]1(OC)C[C@@H](B(O)O)CC[C@@H]1C(F)(F)F (gas phase, atoms numbered as in the SMILES, hydrogens last, ±0.1 kcal/mol):

| conformer | shape | relative energy (kcal/mol) |
| --- | --- | --- |
| 1 | C1-C2-C3-O4 169°; C2-C3-O4-C5 56°; C6-C7-B8-O9 69°; C7-B8-O9-H29 -179°; C7-B8-O10-H30 -2°; C2 on C3 equatorial; O4 on C3 axial; B8 on C7 equatorial; C14 on C13 equatorial | 0.00 |
| 2 | C1-C2-C3-O4 169°; C2-C3-O4-C5 59°; C6-C7-B8-O9 -4°; C7-B8-O9-H29 0°; C7-B8-O10-H30 -180°; C2 on C3 equatorial; O4 on C3 axial; B8 on C7 equatorial; C14 on C13 equatorial | 0.05 |
| 3 | C1-C2-C3-O4 168°; C2-C3-O4-C5 61°; C6-C7-B8-O9 1°; C7-B8-O9-H29 180°; C7-B8-O10-H30 -179°; C2 on C3 equatorial; O4 on C3 axial; B8 on C7 equatorial; C14 on C13 equatorial | 2.31 |
| 4 | C1-C2-C3-O4 170°; C2-C3-O4-C5 58°; C6-C7-B8-O9 149°; C7-B8-O9-H29 -2°; C7-B8-O10-H30 3°; C2 on C3 equatorial; O4 on C3 axial; B8 on C7 equatorial; C14 on C13 equatorial | 2.44 |
| 5 | C1-C2-C3-O4 -66°; C2-C3-O4-C5 -36°; C6-C7-B8-O9 -16°; C7-B8-O9-H29 -178°; C7-B8-O10-H30 178°; C2 on C3 equatorial; O4 on C3 axial; B8 on C7 equatorial; C14 on C13 equatorial | 4.25 |